Electron affinities of radicals (computed, isolated molecules, 298.15 K, ±2 kJ/mol)

radical: anion; electron affinity (kJ/mol)
[CH2]C(=O)OCSCCl: [CH2-]C(=O)OCSCCl; 219.2
CSc1ccnc(C[O])c1: CSc1ccnc(C[O-])c1; 221.4
NC(=O)[CH]OC(=O)C[N+](=O)[O-]: NC(=O)[CH-]OC(=O)C[N+](=O)[O-]; 224.1
C=C(C)C(O)C([O])CCCO: C=C(C)C(O)C([O-])CCCO; 276.6
C=C(C)C([O])C(O)CCCO: C=C(C)C([O-])C(O)CCCO; 293.2
[NH]C(=O)COC(=O)C[N+](=O)[O-]: [NH-]C(=O)COC(=O)C[N+](=O)[O-]; 348.2